## Calculated conformers of CC(=O)Nc1cccc(C)c1NC(C)=O (gas phase, atoms numbered as in the SMILES, hydrogens last, ±0.1 kcal/mol)

conformer: shape | energy above the lowest (kcal/mol)
1: C1-C2-N4-C5 174°; C2-N4-C5-C6 -129°; C9-C11-N12-C13 -64°; C11-N12-C13-C14 -177°; hydrogen bond N12-H···O3 1.88 Å | 0.00
2: C1-C2-N4-C5 -173°; C2-N4-C5-C6 129°; C9-C11-N12-C13 64°; C11-N12-C13-C14 175°; hydrogen bond N12-H···O3 1.89 Å | 0.07
3: C1-C2-N4-C5 175°; C2-N4-C5-C6 -32°; C9-C11-N12-C13 -130°; C11-N12-C13-C14 174°; hydrogen bond N4-H···O15 1.84 Å | 0.30
4: C1-C2-N4-C5 -175°; C2-N4-C5-C6 2°; C9-C11-N12-C13 -85°; C11-N12-C13-C14 -16° | 1.95
5: C1-C2-N4-C5 178°; C2-N4-C5-C6 4°; C9-C11-N12-C13 -84°; C11-N12-C13-C14 -16° | 1.99